Electron affinities of radicals (computed, gas phase, 298.15 K, ±0.4 kcal/mol):

radical	anion	electron affinity (kcal/mol)
CCC[N]CNC(C)=O	CCC[N-]CNC(C)=O	31.7
[CH2]C(=O)NCNCCC	[CH2-]C(=O)NCNCCC	37.7
CCC(=O)[CH]F	CCC(=O)[CH-]F	40.0
C[CH]C(=O)CF	C[CH-]C(=O)CF	43.2
O=C([CH]Br)NCS	O=C([CH-]Br)NCS	49.4
COC(=O)C(C)=N[O]	COC(=O)C(C)=N[O-]	49.5
O=C(CBr)NC[S]	O=C(CBr)NC[S-]	61.1
CCCNC[N]C(C)=O	CCCNC[N-]C(C)=O	64.0
O=C(CBr)[N]CS	O=C(CBr)[N-]CS	77.9